# Vibrations of C=C(C)C1=C[C@H]1C1CC1, C9H12 (computed, gas phase, harmonic)

Vibrational wavenumbers, cm⁻¹: 45, 82, 109, 163, 170, 238, 269, 335, 446, 474, 505, 615, 664, 700, 761, 773, 810, 844, 894, 918, 933, 970, 999, 1004, 1046, 1047, 1054, 1070, 1074, 1109, 1137, 1201, 1206, 1248, 1325, 1379, 1402, 1412, 1437, 1472, 1486, 1501, 1516, 1665, 1790, 3038, 3063, 3104, 3133, 3141, 3142, 3147, 3153, 3226, 3238, 3247, 3280
Zero-point energy: 4.910 eV
Entropy at 298.15 K (vibrations below 60 cm^-1 counted as 60): 402.0 J/(mol K)
Rotational constants (GHz): 2.834, 1.134, 0.951